Geometry (calculated, gas phase, Å, at the energy minimum):

CC(=O)c1nc(/C=N/[C@@H]2NC[C@@H]3CCCC[C@H]32)nnc1C=O, C15H19N5O2

Rotational constants (GHz): 0.618, 0.111, 0.107

41
CC(=O)c1nc(/C=N/[C@@H]2NC[C@@H]3CCCC[C@H]32)nnc1C=O
C -0.591 -2.973 -3.219
O 0.874 5.655 1.781
H -0.595 -1.021 -1.374
H -2.031 4.834 1.261
H -1.150 -2.341 0.667
C 0.055 4.789 1.591
C -0.157 4.407 4.618
H -1.081 5.838 0.137
H 0.929 -0.617 -3.301
H -2.505 -4.086 -0.530
H -0.138 -3.657 0.080
C -1.932 -3.345 -1.088
H -2.317 -4.264 -3.003
H -0.869 -4.846 -2.204
H -1.190 -2.107 -3.518
C -0.771 -2.823 -0.237
H 0.172 4.295 5.660
C 1.507 -1.437 -2.856
N 2.205 -1.048 -1.621
N 1.018 1.176 3.502
C 0.262 3.463 2.292
H 1.772 -1.934 0.246
N 0.704 2.214 4.271
H -1.110 4.053 -0.024
H 2.221 -1.798 -3.595
N 0.507 2.420 1.528
C -1.456 -3.947 -2.413
C 0.311 3.339 3.694
C 1.171 0.075 1.418
H 1.165 -3.384 -2.071
N 1.004 0.021 0.161
C -1.116 4.893 0.670
C 0.872 1.302 2.182
H 1.534 -0.761 2.020
H -2.611 -2.514 -1.299
O -0.886 5.295 4.250
C 0.563 -2.512 -2.351
C 1.310 -1.247 -0.476
H 2.539 -0.095 -1.644
C 0.045 -1.860 -1.075
H -0.234 -3.452 -4.132

CC(=O)c1nc(/C=N/[C@@H]2NC[C@H]3CCCC[C@@H]32)nnc1C=O, C15H19N5O2

Rotational constants (GHz): 0.551, 0.131, 0.122

41
CC(=O)c1nc(/C=N/[C@@H]2NC[C@H]3CCCC[C@@H]32)nnc1C=O
C -4.869 -0.321 0.396
N 0.097 0.634 -1.228
C 1.332 1.414 -1.301
C 0.822 1.927 1.245
O -5.458 -1.133 -1.787
H 2.196 -0.316 0.521
C 3.578 0.850 1.660
H 2.791 1.208 -2.751
H 0.207 1.029 1.335
C -1.103 -1.399 -1.557
H 0.993 -1.039 -2.070
N -0.918 -2.678 -1.894
N -2.268 -0.845 -1.172
H 2.127 3.121 2.470
C 0.112 -0.562 -1.645
H 4.007 -0.458 -1.086
H 1.058 2.317 -1.849
C -3.291 -1.671 -1.108
H 4.257 0.021 1.871
N 2.468 0.738 -1.921
C 3.532 0.510 -0.928
H -5.825 0.192 0.374
H 0.903 2.257 3.381
H -4.053 0.383 0.558
H 4.193 1.746 1.529
H 2.421 2.659 0.032
H 4.306 1.284 -0.965
C -4.654 -1.048 -0.891
C 1.818 1.746 0.116
C 2.786 0.600 0.392
C 2.609 1.056 2.826
C -3.107 -3.045 -1.348
H -3.979 -5.045 -1.537
H 2.071 0.121 3.006
H -4.854 -1.045 1.212
C -4.158 -4.061 -1.081
H 3.162 1.281 3.739
C 1.596 2.167 2.544
H 0.143 2.756 1.042
O -5.108 -3.828 -0.374
N -1.939 -3.519 -1.755

CC(=O)c1nc(COC(F)(F)F)nc2c1CCC[C@@](N)(S)N2, C12H15F3N4O2S

Rotational constants (GHz): 0.325, 0.185, 0.133

37
CC(=O)c1nc(COC(F)(F)F)nc2c1CCC[C@@](N)(S)N2
F -0.791 -3.231 -1.210
C -1.100 1.833 -2.116
F -2.200 -4.320 -2.424
H 0.569 -0.806 2.682
C -2.035 -3.723 -1.259
H 2.633 1.993 2.305
H 4.146 -0.893 2.960
C 2.279 1.966 0.183
C 0.784 2.266 0.276
H 3.908 1.222 1.381
H -3.169 2.354 -2.031
H 0.576 2.677 1.269
O -2.975 -2.779 -1.135
C -1.893 -0.940 0.060
H 3.482 -0.945 0.453
S 2.946 -0.563 3.448
H -3.926 -1.584 0.155
C -1.034 0.913 -0.920
H -2.764 -2.683 0.934
H -2.351 2.720 -3.578
C -2.936 -2.026 0.085
C -0.099 0.033 1.053
C 2.250 -0.034 1.803
O -0.097 2.372 -2.533
N 0.813 -0.012 2.102
H 0.521 3.018 -0.459
H 2.246 -1.897 0.973
N -1.000 -0.950 1.047
C 2.824 1.336 1.457
H 2.811 2.905 0.023
N 2.508 -0.951 0.725
C -2.442 2.007 -2.765
C -0.098 1.066 0.100
F -2.110 -4.653 -0.298
H 2.474 1.334 -0.682
N -1.947 -0.072 -0.937
H -2.800 1.046 -3.129